A molecule relaxed and distorted, calculated positions (Å). Atoms in the order of the SMILES, hydrogens last

N#Cc1ccc(COC(=O)CCCO)cc1

192.6 kcal/mol higher:
atom x y z
N1 2.186 2.609 -4.254
C2 1.628 2.481 -3.133
C3 0.990 2.287 -2.017
C4 -0.263 2.050 -2.052
C5 -1.137 1.783 -0.862
C6 -0.340 1.650 0.329
C7 -1.096 1.359 1.638
O8 -1.452 -0.003 1.593
C9 -0.538 -0.940 1.824
O10 0.409 -0.711 2.175
C11 -1.090 -2.415 1.563
C12 -0.815 -2.543 -0.056
C13 0.464 -2.263 -0.437
O14 1.503 -2.732 0.298
C15 1.086 1.883 0.415
C16 1.767 2.111 -0.734
H17 -0.827 2.084 -2.917
H18 -2.135 1.751 -0.944
H19 -0.368 1.446 2.573
H20 -1.963 1.875 1.696
H21 -2.349 -2.527 1.801
H22 -0.548 -3.033 2.112
H23 -1.105 -3.724 -0.116
H24 -1.445 -2.016 -0.646
H25 0.651 -1.356 -0.447
H26 0.785 -2.674 -1.347
H27 1.621 -2.256 1.223
H28 1.608 1.681 1.466
H29 2.668 2.161 -0.800

Relaxed:
atom x y z
N1 2.304 2.681 -4.187
C2 1.740 2.463 -3.199
C3 1.036 2.196 -1.978
C4 -0.353 2.046 -1.997
C5 -1.028 1.791 -0.814
C6 -0.333 1.676 0.390
C7 -1.081 1.344 1.648
O8 -1.561 -0.016 1.594
C9 -0.630 -0.956 1.826
O10 0.496 -0.696 2.186
C11 -1.120 -2.333 1.500
C12 -0.876 -2.635 0.014
C13 0.542 -2.299 -0.436
O14 1.528 -2.867 0.408
C15 1.052 1.825 0.399
C16 1.740 2.088 -0.778
H17 -0.887 2.134 -2.932
H18 -2.103 1.672 -0.825
H19 -0.455 1.474 2.527
H20 -1.983 1.942 1.742
H21 -2.180 -2.416 1.731
H22 -0.560 -3.036 2.112
H23 -1.070 -3.695 -0.149
H24 -1.580 -2.072 -0.602
H25 0.670 -1.214 -0.495
H26 0.712 -2.702 -1.432
H27 1.582 -2.309 1.190
H28 1.592 1.711 1.328
H29 2.814 2.200 -0.775